**Exchange of chlorine for hydroxyl with O by substituent (computed, gas phase, 298.15 K, ±0.02 eV)**

| substituent | molecule | product | reaction enthalpy (eV) |
| --- | --- | --- | --- |
| hydroxy | OCCC(Cl)CCO | OCCC(O)CCO + Cl | 0.100 |
| benzyl | OCCC(Cl)CCCc1ccccc1 | OCCC(O)CCCc1ccccc1 + Cl | 0.173 |
| trimethylsilyl | C[Si](C)(C)CCC(Cl)CCO | C[Si](C)(C)CCC(O)CCO + Cl | 0.200 |
| 4-cyanophenyl | N#Cc1ccc(CCC(Cl)CCO)cc1 | N#Cc1ccc(CCC(O)CCO)cc1 + Cl | 0.220 |
| H | CCC(Cl)CCO | CCC(O)CCO + Cl | 0.220 |
| dihydroxyboryl | OCCC(Cl)CCB(O)O | OCCC(O)CCB(O)O + Cl | 0.264 |